# Molecules in contact (calculated, isolated molecules, best geometry found, against the relaxed molecules far apart, ±0.4 kJ/mol)

| pair | binding energy (kJ/mol) | closest contact |
| --- | --- | --- |
| CN(C=O)CF with CC(C)=O (acetone) | 25.9 | H···O 2.31 Å |
| NC(N)=O (urea) with CC(N)=O (acetamide) | 48.9 | H···O 2.04 Å |
| N[C@@H](Br)C(=O)O with N (ammonia) | 48.8 | H···N 1.71 Å |
| C/N=C/N with F (hydrogen fluoride) | 66.3 | N···H 1.60 Å |
| O=C(Cl)CBr with COC=O (methyl formate) | 23.1 | H···O 2.17 Å |
| O=C[O-] (formate) with CSSC (dimethyl disulfide) | 62.4 | O···H 2.10 Å |

22
CN(C=O)CF and CC(C)=O, binding energy 25.9 kJ/mol
C 2.4433 -0.2974 1.8830
N 1.3603 0.6083 1.5438
C 0.4080 0.2199 0.6471
O 0.3429 -0.8888 0.1564
C 1.4609 1.9677 1.9081
F 2.4161 2.6240 1.1374
H 3.3004 -0.1494 1.2276
H 2.0843 -1.3149 1.7724
H 2.7459 -0.1207 2.9129
H -0.3238 1.0062 0.4203
H 0.5081 2.4643 1.7432
H 1.7818 2.0645 2.9427
C -1.0210 -0.3748 -2.7060
C -1.9551 -0.2667 -1.5307
C -2.6355 -1.5375 -1.1003
O -2.1554 0.7909 -0.9680
H -0.4872 0.5604 -2.8458
H -0.3167 -1.1887 -2.5446
H -1.5973 -0.6020 -3.6042
H -3.1127 -2.0203 -1.9531
H -3.3699 -1.3277 -0.3289
H -1.8772 -2.2173 -0.7133

17
NC(N)=O and CC(N)=O, binding energy 48.9 kJ/mol
N -0.5406 -0.8786 -1.9070
C -0.5285 0.3780 -2.5160
N -0.7055 1.4059 -1.6451
O -0.3105 0.5198 -3.7026
H -0.6847 -1.6096 -2.5833
H -1.1204 -0.9497 -1.0823
H -0.7805 2.3232 -2.0382
H -0.9691 1.2300 -0.6890
C 0.5029 -0.0324 2.8658
C 0.1772 -0.2045 1.4061
N 1.1698 -0.6497 0.6131
O -0.9442 0.0473 0.9727
H 0.2763 0.9914 3.1527
H -0.1450 -0.6894 3.4415
H 1.5412 -0.2538 3.1002
H 2.0816 -0.8348 0.9817
H 0.9801 -0.7931 -0.3702

14
N[C@@H](Br)C(=O)O and N, binding energy 48.8 kJ/mol
N -1.7038 -1.3158 -1.3365
C -1.6017 -0.9558 0.0101
Br -1.1576 -2.4896 1.2664
C -0.4988 0.0473 0.2637
O -0.6161 0.9510 1.0569
O 0.5715 -0.1913 -0.4767
H -2.4112 -2.0139 -1.5050
H -0.8160 -1.6020 -1.7227
H -2.5348 -0.5939 0.4197
H 1.2743 0.4824 -0.2369
N 2.2744 1.7134 0.4148
H 2.5177 2.5048 -0.1648
H 1.5937 2.0285 1.0972
H 3.1085 1.4348 0.9137